## Computed geometry of CS[C@H](O)CC=O, C4H8O2S (isolated molecules, Å, at the energy minimum)

15
C4H8O2S
C 1.70 1.67 -1.03
S 0.11 1.44 -0.21
C 0.36 -0.29 0.32
O 0.57 -1.17 -0.75
C -0.82 -0.70 1.19
C -2.12 -0.92 0.45
O -2.21 -1.03 -0.76
H 1.82 0.92 -1.81
H 1.69 2.66 -1.47
H 2.51 1.60 -0.32
H 1.27 -0.31 0.91
H -0.27 -1.21 -1.24
H -1.00 0.02 1.98
H -0.59 -1.65 1.68
H -3.01 -1.01 1.08

Rotational constants (GHz): 3.904, 1.404, 1.327